A distorted molecule, calculated positions (bohr), displacements from the relaxed shape (bohr), forces (hartree/bohr, ±0.00018) and work on the way back, half of force times distance (hartree). Atoms in the order of the SMILES, hydrogens last

C=CC/C(=N\O)C(=O)OC

Positions:
C1 3.468 -0.358 3.161
C2 1.583 -1.750 3.644
C3 -1.007 -1.320 2.762
C4 -1.444 0.347 0.600
N5 -1.663 2.805 0.767
O6 -1.939 3.359 3.314
C7 -1.015 -0.687 -1.832
O8 -0.870 -2.986 -2.350
O9 -0.734 1.234 -3.813
C10 -0.503 0.145 -6.391
H11 5.410 -0.620 3.916
H12 3.433 1.076 1.694
H13 1.832 -3.349 5.184
H14 -2.296 -0.828 4.378
H15 -1.748 -3.180 2.211
H16 -2.060 5.286 3.189
H17 1.337 -1.154 -6.301
H18 -0.178 1.799 -7.356
H19 -2.094 -0.846 -6.913

Displacements:
C1 -0.113 -0.069 0.039
C2 -0.021 -0.052 -0.133
C3 0.044 0.073 -0.033
C4 -0.214 -0.079 -0.043
N5 -0.051 -0.005 -0.049
O6 -0.085 -0.203 -0.006
C7 -0.081 -0.080 0.138
O8 0.082 -0.139 0.044
O9 -0.090 0.068 -0.080
C10 -0.100 -0.043 -0.146
H11 -0.013 0.019 -0.006
H12 0.020 -0.175 -0.093
H13 -0.022 -0.141 0.049
H14 -0.018 -0.068 0.056
H15 -0.014 0.040 0.075
H16 0.091 -0.059 0.031
H17 0.110 -0.100 0.073
H18 -0.010 -0.031 0.091
H19 -0.004 0.016 -0.147

Forces:
C1 0.0942 0.0465 -0.0271
C2 -0.0372 -0.0666 0.0668
C3 -0.0535 -0.0367 0.0221
C4 0.0198 0.0444 0.0187
N5 -0.0093 -0.0344 0.0062
O6 0.0004 0.0695 -0.0080
C7 0.0135 -0.0321 -0.1103
O8 -0.0048 0.0647 0.0181
O9 -0.0142 -0.0538 0.0325
C10 0.0781 -0.0247 0.0736
H11 -0.0198 -0.0033 -0.0019
H12 -0.0059 0.0039 0.0034
H13 -0.0096 0.0330 -0.0350
H14 0.0164 0.0018 -0.0130
H15 0.0014 0.0016 -0.0023
H16 0.0018 -0.0484 0.0103
H17 -0.0441 0.0264 -0.0106
H18 0.0068 0.0302 -0.0331
H19 -0.0340 -0.0222 -0.0106

Work:
C1 0.0075
C2 0.0023
C3 0.0029
C4 0.0043
N5 -0.0002
O6 0.0070
C7 0.0069
O8 0.0043
O9 0.0025
C10 0.0087
H11 -0.0001
H12 0.0006
H13 0.0031
H14 0.0006
H15 0.0001
H16 -0.0017
H17 0.0041
H18 0.0020
H19 -0.0007

Sum of the work: 0.0542 hartree. Energy above the relaxed shape: 0.0560 hartree